# Tautomers, calculated (gas phase, 298.15 K, machine-learned potential, ±0.02 eV)

| tautomer A | tautomer B | ΔH (A to B) (eV) | ΔG (A to B) (eV) | B at equilibrium (%) |
| --- | --- | --- | --- | --- |
| CCC1CC(OC)=C(O)O1 | CCC1CC(OC)C(=O)O1 | -1.159 | -1.134 | >99 |
| C=C(C)C=CC1CC1=CO | C=C(C)C=CC1CC1C=O | -0.864 | -0.845 | >99 |
| OC(O)=CCC(O)(O)C1CCC1 | O=C(O)CCC(O)(O)C1CCC1 | -0.879 | -0.887 | >99 |
| NC(O)=C1CC(N)C1 | NC(=O)C1CC(N)C1 | -1.120 | -1.123 | >99 |
| N=C(O)C1CC(N)C1 | NC(=O)C1CC(N)C1 | -0.509 | -0.544 | >99 |
| CC(O)=NC1=NCC(O)=N1 | CC(=O)Nc1nc(O)c[nH]1 | -0.487 | -0.524 | >99 |
| C=C(O)N=C1NCC(=O)N1 | CC(=O)Nc1nc(O)c[nH]1 | -0.652 | -0.674 | >99 |
| CC(=O)NC1=NCC(O)=N1 | CC(=O)Nc1nc(O)c[nH]1 | -0.239 | -0.256 | >99 |
| C=C(O)NC1=NC(=O)CN1 | CC(=O)Nc1nc(O)c[nH]1 | -0.724 | -0.758 | >99 |
| Cc1cccc(C(=O)C=C(N)O)c1 | Cc1cccc(C(=O)CC(N)=O)c1 | -0.156 | -0.188 | >99 |
| Cc1cccc(C(=O)CC(=N)O)c1 | Cc1cccc(C(=O)CC(N)=O)c1 | -0.564 | -0.589 | >99 |
| Cc1cccc(C(O)=CC(=N)O)c1 | Cc1cccc(C(=O)CC(N)=O)c1 | -0.561 | -0.602 | >99 |
| Cc1cccc(C(O)=CC(N)=O)c1 | Cc1cccc(C(=O)CC(N)=O)c1 | 0.035 | 0.014 | 37 |
| [O-][N+](O)=CC=CS | O=[N+]([O-])CC=CS | -0.266 | -0.237 | >99 |
| [O-][N+](O)=CCC=S | O=[N+]([O-])CC=CS | -0.545 | -0.516 | >99 |
| O=[N+]([O-])CCC=S | O=[N+]([O-])CC=CS | -0.033 | -0.011 | 61 |
| C=C(O)OC1CCN(OC(C)=O)C1 | CC(=O)OC1CCN(OC(C)=O)C1 | -1.124 | -1.155 | >99 |
| C=C(O)ON1CCC(OC(C)=O)C1 | CC(=O)OC1CCN(OC(C)=O)C1 | -0.957 | -0.994 | >99 |
| C=C(O)OC1CCN(OC(=C)O)C1 | CC(=O)OC1CCN(OC(C)=O)C1 | -2.087 | -2.152 | >99 |